Proton affinities, calculated (gas phase, 298.15 K, ±0.02 eV):

N=Cc1ccccc1

{"ion_formed": "[NH2+]=Cc1ccccc1", "atom": "N", "proton_affinity_ev": 9.703}

CN(C)CC(Cl)[Si](C)(C)C

{"ion_formed": "C[NH+](C)CC(Cl)[Si](C)(C)C", "atom": "N", "proton_affinity_ev": 10.107}